**Reaction enthalpies from bond strengths, computed (isolated molecules, 298.15 K, bond dissociation enthalpies in kcal/mol, ±0.5 kcal/mol)**

COC(CCCl)OC + OO → COC(O)OC + OCCCl: ΔH -59.5 kcal/mol
  broken: C-C in COC(CCCl)OC 88.7, O-O in OO 50.1
  formed: C-O in COC(O)OC 103.4, C-O in OCCCl 94.9